# Reaction enthalpies from bond strengths (computed, gas phase, 298.15 K, bond dissociation enthalpies in kJ/mol, from a machine-learned potential, ±3 kJ/mol)

N#Cc1ccc(C(O)C=CC(=O)[SiH3])cc1 + C -> CC=CC(=O)[SiH3] + N#Cc1ccc(CO)cc1: ΔH 18.9 kJ/mol
  broken: C-C in N#Cc1ccc(C(O)C=CC(=O)[SiH3])cc1 348.7, C-H in C 438.0
  formed: C-C in CC=CC(=O)[SiH3] 428.3, C-H in N#Cc1ccc(CO)cc1 339.5

CS(=O)(=O)CSCCc1ccccc1 + C -> CSCCc1ccccc1 + CS(C)(=O)=O: ΔH 21.4 kJ/mol
  broken: S-C in CS(=O)(=O)CSCCc1ccccc1 329.1, C-H in C 438.0
  formed: S-C in CSCCc1ccccc1 308.0, C-H in CS(C)(=O)=O 437.7